Geometry of O=C([SiH3])/C=C\[C@@H](O)Oc1ccccc1, C10H12O3Si (calculated, gas phase, Å, at the energy minimum)

Rotational constants (GHz): 1.181, 0.318, 0.279

26
C10H12O3Si
C 2.0972 -0.9887 0.9278
H 1.6877 -0.5389 -1.5362
Si -0.1965 -4.2627 -0.1662
C -0.0291 2.4554 -0.4856
O 0.1570 0.1736 0.3656
H 2.2059 -3.0428 1.2885
H -0.4578 -4.8858 -1.4710
C -0.5512 1.3251 0.1360
H -2.2522 0.4138 1.0487
H 1.9396 1.1335 0.6820
C 0.9323 -2.7368 -0.4544
H 0.4615 -5.2092 0.7547
H 0.9779 2.4576 -0.8717
C -0.8445 3.5744 -0.6465
H -0.4390 4.4511 -1.1317
C -2.1617 3.5696 -0.2102
C 1.8151 -2.2671 0.6401
H -1.4421 -3.7679 0.4460
O 1.9619 0.2971 -1.1216
H -3.6992 2.4058 0.7397
H 2.7362 -0.7878 1.7780
C 1.5646 0.2272 0.2044
O 0.8695 -2.1712 -1.5407
C -1.8746 1.3072 0.5722
H -2.7842 4.4420 -0.3449
C -2.6744 2.4257 0.3969